## Heats of reaction (calculated, gas phase, 298.15 K, ±0.017 to 0.04 eV)

reaction: type | heat of reaction (eV) | ΔG (eV)
- C=CS(=O)(=O)CCc1ccco1 + hydrogen bromide (Br) = O=S(=O)(CCBr)CCc1ccco1: addition of hydrogen bromide to the C=C bond | -0.729 | -0.308
- C=CS(=O)(=O)CCc1ccco1 + hydrogen chloride (Cl) = CC(Cl)S(=O)(=O)CCc1ccco1: addition of hydrogen chloride to the C=C bond | -0.724 | -0.252
- C=CS(=O)(=O)CCc1ccco1 + chlorine (ClCl) = C=CS(=O)(=O)CCc1occc1Cl + hydrogen chloride (Cl): chlorination of the aromatic ring | -1.104 | -1.100
- C=CS(=O)(=O)CCc1ccco1 + bromine (BrBr) = O=S(=O)(CCc1ccco1)C(Br)CBr: addition of bromine to the C=C bond | -1.041 | -0.534
- CC(=O)CNC(=O)OCC1CC1 + hydroxylamine (NO) = CC(CNC(=O)OCC1CC1)=NO + water (O): oxime formation | -0.422 | -0.296
- CC(=O)CNC(=O)OCC1CC1 + water (O) = CC(O)(O)CNC(=O)OCC1CC1: hydration of the carbonyl group | -0.285 | 0.276
- CC(=O)CNC(=O)OCC1CC1 + water (O) = CC(=O)CN + O=C(O)OCC1CC1: hydrolysis of the C(=O)-N bond | 0.382 | 0.309
- CC(=O)CNC(=O)OCC1CC1 + hydrogen ([H][H]) = CCCCOC(=O)NCC(C)=O: opening of the three-membered ring with hydrogen | -1.557 | -1.230
- CCOC1CCNCN1 + chlorine (ClCl) = CCOC1CCNC(Cl)N1 + hydrogen chloride (Cl): chlorination of a saturated carbon | -1.369 | -1.391
- CCOC1CCNCN1 + methane (C) = ethane (CC) + COC1CCNCN1: exchange of groups with methane | 0.248 | 0.215
- CCOC1CCNCN1 + chlorine (ClCl) = ClCCOC1CCNCN1 + hydrogen chloride (Cl): chlorination of a saturated carbon | -1.083 | -1.050
- C=COC(C=CCCl)OC(F)(F)F + 1,3-butadiene (C=CC=C) = C=COC(OC(F)(F)F)C1CC=CCC1CCl: Diels-Alder reaction with 1,3-butadiene | -1.878 | -1.168
- C=COC(C=CCCl)OC(F)(F)F + water (O) = C=COC(CC(O)CCl)OC(F)(F)F: addition of water to the C=C bond | -0.641 | -0.127
- C=COC(C=CCCl)OC(F)(F)F + water (O) = OCCOC(C=CCCl)OC(F)(F)F: addition of water to the C=C bond | -0.379 | 0.115
- C=COC(C=CCCl)OC(F)(F)F + methane (C) = C=COC(C=C)OC(F)(F)F + chloroethane (CCCl): exchange of groups with methane | 0.147 | 0.056
- BCC=O + hydroxylamine (NO) = BCC=NO + water (O): oxime formation | -0.512 | -0.462
- BCC=O + chlorine (ClCl) = BC(Cl)C=O + hydrogen chloride (Cl): chlorination of a saturated carbon | -1.051 | -1.045
- BCC=O + water (O) = BCC(O)O: hydration of the carbonyl group | -0.279 | 0.223
- BCC=O + methane (C) = BC + acetaldehyde (CC=O): exchange of groups with methane | 0.093 | 0.001
- O=CC1C=CCOO1 + methylamine (CN) = CN=CC1C=CCOO1 + water (O): imine formation with methylamine | -0.248 | -0.189
- O=CC1C=CCOO1 + methanol (CO) = COC(O)C1C=CCOO1: addition of methanol to the carbonyl group | -0.584 | -0.026
- O=CC1C=CCOO1 + water (O) = O=CC1OOCCC1O: addition of water to the C=C bond | -0.546 | -0.007
- O=CC1C=CCOO1 + hydrogen bromide (Br) = O=CC1OOCCC1Br: addition of hydrogen bromide to the C=C bond | -0.688 | -0.201
- COCC#CCN(C)C + chlorine (ClCl) = CN(C)CC#CCOCCl + hydrogen chloride (Cl): chlorination of a saturated carbon | -1.394 | -1.345
- COCC#CCN(C)C + hydrogen ([H][H]) = COCC=CCN(C)C: hydrogenation of the C#C bond to C=C | -1.790 | -1.392
- COCC#CCN(C)C + methane (C) = C#CCN(C)C + CCOC: exchange of groups with methane | 0.151 | 0.079
- COCC#CCN(C)C + chlorine (ClCl) = COCC#CCN(C)CCl + hydrogen chloride (Cl): chlorination of a saturated carbon | -1.444 | -1.422
- COOCSC + chlorine (ClCl) = COOC(Cl)SC + hydrogen chloride (Cl): chlorination of a saturated carbon | -1.276 | -1.252
- COOCSC + hydrogen ([H][H]) = methanol (CO) + CSCO: reduction of the peroxide with hydrogen | -2.953 | -3.111
- COOCSC + chlorine (ClCl) = CSCOOCCl + hydrogen chloride (Cl): chlorination of a saturated carbon | -1.339 | -1.318
- COOCSC + hydrogen peroxide (OO) = COOCS(C)=O + water (O): oxidation of the sulfur atom with hydrogen peroxide | -2.108 | -2.052